Bond strengths, computed (gas phase, 298.15 K, ±0.5 kcal/mol)

c1cc2nonc2nn1

bond	radicals formed	bond dissociation enthalpy (kcal/mol)
C-H	[c]1cc2nonc2nn1 + hydrogen atom, [H]	112.8
C-H	[c]1cnnc2nonc12 + hydrogen atom, [H]	113.1

c1cc2nsnc2nn1

bond	radicals formed	bond dissociation enthalpy (kcal/mol)
C-H	[c]1cc2nsnc2nn1 + hydrogen atom, [H]	111.4
C-H	[c]1cnnc2nsnc12 + hydrogen atom, [H]	112.5

c1cc2occc2nn1

bond	radicals formed	bond dissociation enthalpy (kcal/mol)
C-H	[c]1cc2occc2nn1 + hydrogen atom, [H]	109.4
C-H	[c]1cnnc2ccoc12 + hydrogen atom, [H]	113.0
C-H	[c]1cc2nnccc2o1 + hydrogen atom, [H]	119.9
C-H	[c]1coc2ccnnc12 + hydrogen atom, [H]	121.5

c1cc2oncc2nn1

bond	radicals formed	bond dissociation enthalpy (kcal/mol)
C-H	[c]1cc2oncc2nn1 + hydrogen atom, [H]	110.1
C-H	[c]1cnnc2cnoc12 + hydrogen atom, [H]	113.8
C-H	[c]1noc2ccnnc12 + hydrogen atom, [H]	117.8

c1cc2onnc2nn1

bond	radicals formed	bond dissociation enthalpy (kcal/mol)
C-H	[c]1cc2onnc2nn1 + hydrogen atom, [H]	110.5
C-H	[c]1cnnc2nnoc12 + hydrogen atom, [H]	114.3

c1cc2scnc2nn1

bond	radicals formed	bond dissociation enthalpy (kcal/mol)
C-H	[c]1cc2scnc2nn1 + hydrogen atom, [H]	110.0
C-H	[c]1nc2nnccc2s1 + hydrogen atom, [H]	110.5
C-H	[c]1cnnc2ncsc12 + hydrogen atom, [H]	111.2

c1ccc(C(COc2ccncn2)SC2CC2)cc1

bond	radicals formed	bond dissociation enthalpy (kcal/mol)
C-S	[CH](COc1ccncn1)c1ccccc1 + [S]C1CC1	59.6
C-C	[CH](SC1CC1)c1ccccc1 + [CH2]Oc1ccncn1	73.2
C-O	[CH2]C(SC1CC1)c1ccccc1 + [O]c1ccncn1	82.5
C-S	[S]C(COc1ccncn1)c1ccccc1 + [CH]1CC1	84.4
C-H	c1ccc([C](COc2ccncn2)SC2CC2)cc1 + hydrogen atom, [H]	85.5
C-C	phenyl radical, [c]1ccccc1 + [CH](COc1ccncn1)SC1CC1	95.9
C-H	[CH](Oc1ccncn1)C(SC1CC1)c1ccccc1 + hydrogen atom, [H]	97.5
C-H	c1ccc(C(COc2ccncn2)S[C]2CC2)cc1 + hydrogen atom, [H]	100.0
C-O	[O]CC(SC1CC1)c1ccccc1 + [c]1ccncn1	106.3
C-H	[c]1cc(OCC(SC2CC2)c2ccccc2)ncn1 + hydrogen atom, [H]	107.9
C-H	[c]1nccc(OCC(SC2CC2)c2ccccc2)n1 + hydrogen atom, [H]	108.5
C-H	[CH]1CC1SC(COc1ccncn1)c1ccccc1 + hydrogen atom, [H]	108.7
C-H	[c]1cccc(C(COc2ccncn2)SC2CC2)c1 + hydrogen atom, [H]	112.6
C-H	[c]1ccccc1C(COc1ccncn1)SC1CC1 + hydrogen atom, [H]	112.9
C-H	[c]1ccc(C(COc2ccncn2)SC2CC2)cc1 + hydrogen atom, [H]	112.9
C-H	[c]1cncnc1OCC(SC1CC1)c1ccccc1 + hydrogen atom, [H]	115.8

c1ccc(CC2CCCO2)nc1

bond	radicals formed	bond dissociation enthalpy (kcal/mol)
C-C	[CH2]c1ccccn1 + [CH]1CCCO1	76.3
C-H	[CH](c1ccccn1)C1CCCO1 + hydrogen atom, [H]	90.2
C-H	c1ccc(C[C]2CCCO2)nc1 + hydrogen atom, [H]	93.1
C-H	[CH]1CCC(Cc2ccccn2)O1 + hydrogen atom, [H]	94.3
C-H	[CH]1CCOC1Cc1ccccn1 + hydrogen atom, [H]	98.8
C-H	[CH]1COC(Cc2ccccn2)C1 + hydrogen atom, [H]	98.9
C-C	[c]1ccccn1 + [CH2]C1CCCO1	102.2
C-H	[c]1cccc(CC2CCCO2)n1 + hydrogen atom, [H]	107.0
C-H	[c]1ccnc(CC2CCCO2)c1 + hydrogen atom, [H]	111.7
C-H	[c]1ccc(CC2CCCO2)nc1 + hydrogen atom, [H]	113.3
C-H	[c]1cccnc1CC1CCCO1 + hydrogen atom, [H]	113.5